Computed conformers of CC(=O)NC(C)(C)CS (isolated molecules, atoms numbered as in the SMILES, hydrogens last, ±0.1 kcal/mol)

conformer	shape	relative energy (kcal/mol)
1	C1-C2-N4-C5 175°; C2-N4-C5-C6 -173°; N4-C5-C8-S9 -53°; C5-C8-S9-H22 83°	0.00
2	C1-C2-N4-C5 176°; C2-N4-C5-C6 -58°; N4-C5-C8-S9 179°; C5-C8-S9-H22 81°	1.35
3	C1-C2-N4-C5 176°; C2-N4-C5-C6 -60°; N4-C5-C8-S9 178°; C5-C8-S9-H22 -76°	1.63
4	C1-C2-N4-C5 -171°; C2-N4-C5-C6 -63°; N4-C5-C8-S9 -61°; C5-C8-S9-H22 153°	1.77